**Acidities, computed (gas phase, 298.15 K, ±2 kJ/mol)**

**CSC(N)C(=O)NCO**

{"ion_formed": "CSC(N)C(=O)[N-]CO", "atom": "N", "deprotonation_enthalpy_kj_per_mol": 1460}
{"ion_formed": "CS[C-](N)C(=O)NCO", "atom": "C", "deprotonation_enthalpy_kj_per_mol": 1494}
{"ion_formed": "CSC(N)C(=O)NC[O-]", "atom": "O", "deprotonation_enthalpy_kj_per_mol": 1500}

**C=C(C)N1C=CNC=C1**

{"ion_formed": "C=C(C)N1C=C[N-]C=C1", "atom": "N", "deprotonation_enthalpy_kj_per_mol": 1491}

**CC(C=[N+]=[N-])CC=O**

{"ion_formed": "CC(C=[N+]=[N-])[CH-]C=O", "atom": "C", "deprotonation_enthalpy_kj_per_mol": 1489}